Relaxed molecules, calculated positions (Å). Atoms in the order of the SMILES, hydrogens last

Positions:
O1 1.12 1.99 -0.41
N2 0.61 1.17 -1.15
O3 0.05 1.39 -2.20
C4 0.68 -0.29 -0.72
Cl5 2.35 -0.81 -0.93
C6 0.25 -0.45 0.72
C7 -1.24 -0.28 0.89
F8 -1.58 -0.45 2.17
F9 -1.66 0.92 0.51
F10 -1.92 -1.19 0.17
H11 0.06 -0.82 -1.43
H12 0.51 -1.46 1.04
H13 0.77 0.27 1.34

SMILES: O=[N+]([O-])[C@@H](Cl)CC(F)(F)F

---

Positions:
C1 -1.95 2.26 1.50
N2 -1.84 0.88 1.07
C3 -2.94 0.40 0.26
C4 -0.78 0.14 1.49
O5 0.12 0.61 2.16
C6 -0.72 -1.30 1.02
C7 -0.21 -1.35 -0.42
O8 -0.92 -1.81 -1.30
Si9 1.52 -0.62 -0.88
C10 2.00 -1.42 -2.49
C11 2.72 -0.99 0.49
C12 1.29 1.23 -1.08
H13 -1.95 2.93 0.63
H14 -1.11 2.50 2.14
H15 -2.88 2.41 2.04
H16 -2.72 -0.56 -0.19
H17 -3.12 1.10 -0.55
H18 -3.85 0.32 0.85
H19 -1.67 -1.83 1.08
H20 0.01 -1.78 1.67
H21 2.12 -2.49 -2.37
H22 2.95 -1.01 -2.85
H23 1.24 -1.25 -3.24
H24 3.71 -0.59 0.26
H25 2.83 -2.07 0.65
H26 2.38 -0.54 1.43
H27 2.22 1.68 -1.42
H28 0.51 1.45 -1.81
H29 1.03 1.68 -0.12

SMILES: CN(C)C(=O)CC(=O)[Si](C)(C)C

---

Positions:
C1 -2.25 2.65 0.88
C2 -1.48 1.34 0.81
C3 -1.97 0.49 -0.36
C4 -1.62 0.58 2.14
C5 -0.90 -0.73 2.12
O6 -1.38 -1.82 2.28
O7 0.43 -0.54 1.88
C8 1.18 -1.71 1.61
O9 0.96 -2.17 0.31
C10 1.46 -1.42 -0.73
C11 2.05 -0.17 -0.59
C12 2.52 0.49 -1.72
C13 2.38 -0.07 -2.98
C14 1.78 -1.32 -3.11
C15 1.32 -2.00 -1.99
H16 -1.89 3.27 1.70
H17 -3.31 2.46 1.04
H18 -2.14 3.22 -0.04
H19 -0.42 1.56 0.66
H20 -1.85 1.03 -1.30
H21 -1.41 -0.45 -0.44
H22 -3.02 0.24 -0.24
H23 -1.22 1.19 2.95
H24 -2.67 0.37 2.35
H25 0.86 -2.52 2.26
H26 2.22 -1.44 1.76
H27 2.13 0.30 0.38
H28 2.98 1.46 -1.61
H29 2.74 0.45 -3.86
H30 1.66 -1.78 -4.09
H31 0.85 -2.97 -2.07

SMILES: CC(C)CC(=O)OCOc1ccccc1

---

Positions:
O1 1.50 1.46 0.17
C2 1.35 0.27 0.10
O3 2.28 -0.63 0.45
C4 0.09 -0.40 -0.36
O5 -0.67 0.33 -1.32
C6 -1.19 0.21 -0.02
O7 -2.25 -0.63 0.17
H8 3.04 -0.14 0.76
H9 0.13 -1.47 -0.51
H10 -1.21 1.14 0.54
H11 -3.06 -0.14 0.03

SMILES: O=C(O)[C@@H]1O[C@H]1O